A relaxed molecule: calculated positions (Å); atoms in no particular order

atom,x (Å),y (Å),z (Å)
O1,-2.721,-0.644,1.229
H2,-0.031,-2.578,-0.048
C3,1.290,0.696,-1.280
C4,-0.546,0.139,-0.127
S5,-1.882,-1.074,0.100
C6,1.360,1.910,-0.601
N7,0.346,-0.197,-1.063
H8,2.139,2.627,-0.802
Cl9,2.477,0.316,-2.468
H10,-0.337,-2.024,1.639
C11,0.367,2.134,0.335
H12,0.339,3.052,0.906
N13,-0.607,1.247,0.584
C14,-0.783,-2.366,0.707
H15,-1.410,-3.236,0.885

SMILES: C[S@@](=O)c1nccc(Cl)n1